Calculated positions (Å), relaxed molecules. Atoms in the order of the SMILES, hydrogens last

COc1ccc(CP(=O)(O)O)cc1

atom,x (Å),y (Å),z (Å)
C1,4.216,0.000,-0.175
O2,3.296,0.666,0.668
C3,1.994,0.286,0.577
C4,1.518,-0.697,-0.287
C5,0.160,-1.007,-0.295
C6,-0.733,-0.358,0.549
C7,-2.204,-0.679,0.508
P8,-2.974,0.044,-0.939
O9,-2.502,-0.437,-2.235
O10,-4.510,-0.191,-0.625
O11,-2.822,1.619,-0.748
C12,-0.240,0.631,1.404
C13,1.107,0.952,1.424
H14,4.239,-1.071,0.034
H15,3.974,0.160,-1.227
H16,5.187,0.433,0.043
H17,2.183,-1.222,-0.955
H18,-0.206,-1.755,-0.984
H19,-2.378,-1.754,0.455
H20,-2.715,-0.297,1.391
H21,-5.047,-0.150,-1.422
H22,-2.119,1.961,-1.307
H23,-0.920,1.154,2.063
H24,1.492,1.711,2.087

O=[N+]([O-])c1ccc(/C=C\C=N/S)cc1

atom,x (Å),y (Å),z (Å)
O1,-2.320,3.955,-0.670
N2,-2.362,3.017,-1.452
O3,-2.918,3.040,-2.541
C4,-1.695,1.771,-1.056
C5,-1.057,1.716,0.171
C6,-0.434,0.534,0.545
C7,-0.444,-0.580,-0.302
C8,0.199,-1.848,0.059
C9,1.352,-2.008,0.736
C10,2.258,-0.939,1.129
N11,3.227,-1.018,1.972
S12,3.437,-2.476,2.814
C13,-1.126,-0.493,-1.523
C14,-1.746,0.682,-1.915
H15,-1.064,2.581,0.816
H16,0.037,0.466,1.515
H17,-0.315,-2.742,-0.275
H18,1.676,-3.018,0.956
H19,2.159,0.024,0.638
H20,4.559,-2.079,3.417
H21,-1.159,-1.356,-2.175
H22,-2.265,0.768,-2.855

C=C(CO/C=C\C1CCC1)c1ccc(Cl)cc1

atom,x (Å),y (Å),z (Å)
C1,3.723,0.051,-0.442
C2,2.478,-0.185,-0.870
C3,2.096,-1.571,-1.319
O4,0.852,-1.997,-0.784
C5,0.868,-2.122,0.579
C6,-0.176,-1.778,1.332
C7,-1.419,-1.144,0.826
C8,-1.867,0.205,1.446
C9,-3.329,-0.270,1.301
C10,-2.794,-1.717,1.251
C11,1.445,0.871,-0.943
C12,1.481,1.969,-0.077
C13,0.525,2.971,-0.142
C14,-0.496,2.872,-1.078
Cl15,-1.710,4.104,-1.151
C16,-0.570,1.786,-1.939
C17,0.396,0.792,-1.862
H18,4.442,-0.752,-0.364
H19,4.061,1.045,-0.181
H20,2.890,-2.273,-1.045
H21,1.970,-1.610,-2.401
H22,1.776,-2.549,0.995
H23,-0.099,-1.969,2.396
H24,-1.378,-1.049,-0.259
H25,-1.559,1.118,0.942
H26,-1.575,0.255,2.496
H27,-4.034,-0.010,2.087
H28,-3.742,0.029,0.339
H29,-3.275,-2.431,0.585
H30,-2.734,-2.146,2.252
H31,2.254,2.028,0.676
H32,0.556,3.811,0.535
H33,-1.378,1.721,-2.654
H34,0.321,-0.056,-2.527

CS/C(C)=C\C(C)C

atom,x (Å),y (Å),z (Å)
C1,-3.104,1.104,0.362
S2,-1.457,1.372,-0.323
C3,-0.452,0.443,0.798
C4,-0.776,0.549,2.260
C5,0.611,-0.241,0.353
C6,1.060,-0.421,-1.064
C7,2.386,0.302,-1.294
C8,1.200,-1.908,-1.380
H9,-3.213,1.559,1.342
H10,-3.335,0.042,0.410
H11,-3.793,1.584,-0.329
H12,-0.829,1.594,2.569
H13,-1.736,0.089,2.493
H14,-0.011,0.046,2.849
H15,1.241,-0.709,1.106
H16,0.308,0.009,-1.727
H17,2.725,0.171,-2.322
H18,2.293,1.369,-1.095
H19,3.158,-0.098,-0.632
H20,0.251,-2.427,-1.253
H21,1.932,-2.372,-0.716
H22,1.539,-2.056,-2.406

O=C(O)[C@H]1O[C@H]1[N+](=O)[O-]

atom,x (Å),y (Å),z (Å)
O1,-1.641,-0.949,-1.792
C2,-0.582,-0.774,-1.263
O3,0.540,-0.530,-1.932
C4,-0.476,-0.885,0.239
O5,0.834,-0.898,0.831
C6,0.014,0.176,1.123
N7,0.435,1.491,0.567
O8,1.362,1.519,-0.224
O9,-0.203,2.443,0.974
H10,1.253,-0.315,-1.312
H11,-1.186,-1.586,0.659
H12,-0.350,0.310,2.131

N[C@H]1C(=O)NC(=O)[C@H]1C(F)F

atom,x (Å),y (Å),z (Å)
N1,1.253,-1.491,0.498
C2,-0.076,-1.006,0.202
C3,-0.809,-0.331,1.364
O4,-0.775,-0.654,2.523
N5,-1.546,0.708,0.830
C6,-1.289,0.967,-0.508
O7,-1.861,1.781,-1.179
C8,-0.158,0.032,-0.933
C9,1.140,0.800,-1.077
F10,1.435,1.412,0.111
F11,1.028,1.766,-2.009
H12,1.190,-2.327,1.062
H13,1.761,-0.812,1.052
H14,-0.693,-1.862,-0.077
H15,-2.185,1.267,1.373
H16,-0.389,-0.404,-1.901
H17,1.974,0.153,-1.331

FC(F)(F)[C@H]1C[C@H]1Cc1ccccc1

atom,x (Å),y (Å),z (Å)
F1,-0.406,3.350,0.468
C2,-1.422,2.955,1.248
F3,-0.953,2.910,2.503
F4,-2.337,3.934,1.214
C5,-2.023,1.655,0.833
C6,-1.814,1.128,-0.561
C7,-1.190,0.423,0.605
C8,0.311,0.389,0.792
C9,0.922,-0.743,0.010
C10,0.926,-2.039,0.522
C11,1.457,-3.094,-0.212
C12,1.993,-2.864,-1.474
C13,1.995,-1.575,-1.996
C14,1.462,-0.524,-1.257
H15,-2.992,1.515,1.287
H16,-1.153,1.696,-1.198
H17,-2.661,0.680,-1.056
H18,-1.684,-0.490,0.911
H19,0.536,0.270,1.853
H20,0.752,1.332,0.475
H21,0.517,-2.223,1.507
H22,1.458,-4.092,0.204
H23,2.411,-3.682,-2.044
H24,2.416,-1.387,-2.973
H25,1.474,0.479,-1.664

C=CC/C=C/CC(C)=O

atom,x (Å),y (Å),z (Å)
C1,2.453,2.529,1.310
C2,2.072,1.339,0.845
C3,1.281,0.337,1.634
C4,-0.066,0.095,1.017
C5,-0.473,-1.081,0.538
C6,-1.805,-1.314,-0.116
C7,-1.594,-1.657,-1.581
C8,-1.418,-0.493,-2.520
O9,-1.545,-2.806,-1.956
H10,3.012,3.221,0.698
H11,2.214,2.836,2.320
H12,2.320,1.058,-0.173
H13,1.162,0.705,2.655
H14,1.822,-0.610,1.684
H15,-0.728,0.953,0.956
H16,0.190,-1.938,0.591
H17,-2.421,-0.419,-0.024
H18,-2.317,-2.157,0.347
H19,-0.691,0.210,-2.114
H20,-2.366,0.039,-2.612
H21,-1.102,-0.844,-3.498